# Bonds broken and formed, computed (isolated molecules, 298.15 K, bond dissociation enthalpies in kJ/mol, ±2 kJ/mol)

C#Cc1cncc(C#C)c1 + hydrogen chloride, Cl → C#Cc1cncc(Cl)c1 + acetylene, C#C; broken C-C in C#Cc1cncc(C#C)c1 584.0, Cl-H in hydrogen chloride, Cl 431.1; formed C-Cl in C#Cc1cncc(Cl)c1 402.3, C-H in acetylene, C#C 557.2; ΔH 1015.1 - 959.5 = 55.6 kJ/mol

C=CCC(C)C + hydrogen bromide, Br → CC(C)Br + propene, C=CC; broken C-C in C=CCC(C)C 307.0, Br-H in hydrogen bromide, Br 364.7; formed C-Br in CC(C)Br 297.8, C-H in propene, C=CC 365.6; ΔH 671.7 - 663.4 = 8.3 kJ/mol

COC(Cl)(Cc1ccc(Cl)cc1)OC + hydrogen sulfide, S → Sc1ccc(Cl)cc1 + COC(C)(Cl)OC; broken C-C in COC(Cl)(Cc1ccc(Cl)cc1)OC 437.2, S-H in hydrogen sulfide, S 380.5; formed C-S in Sc1ccc(Cl)cc1 367.6, C-H in COC(C)(Cl)OC 432.1; ΔH 817.7 - 799.7 = 18.0 kJ/mol

O=C(Br)C(=O)c1cccs1 + methane, C → 2-methylthiophene, Cc1cccs1 + O=CC(=O)Br; broken C-C in O=C(Br)C(=O)c1cccs1 434.9, C-H in methane, C 438.0; formed C-C in 2-methylthiophene, Cc1cccs1 453.0, C-H in O=CC(=O)Br 370.6; ΔH 872.9 - 823.6 = 49.3 kJ/mol

CC(=O)Nc1cc(F)ccn1 + hydrogen sulfide, S → Fc1ccnc(S)c1 + acetamide, CC(N)=O; broken C-N in CC(=O)Nc1cc(F)ccn1 466.4, S-H in hydrogen sulfide, S 380.5; formed C-S in Fc1ccnc(S)c1 356.4, N-H in acetamide, CC(N)=O 466.9; ΔH 846.9 - 823.3 = 23.6 kJ/mol

CC(=O)OC1COC([N+](=O)[O-])C1 + chloromethane, CCl → methane, C + O=C(CCl)OC1COC([N+](=O)[O-])C1; broken H-C in CC(=O)OC1COC([N+](=O)[O-])C1 415.4, C-Cl in chloromethane, CCl 349.7; formed H-C in methane, C 438.0, C-Cl in O=C(CCl)OC1COC([N+](=O)[O-])C1 320.9; ΔH 765.1 - 758.9 = 6.2 kJ/mol

COCCC(=O)CO + bromine, BrBr → COCCC(=O)C(O)Br + hydrogen bromide, Br; broken C-H in COCCC(=O)CO 338.7, Br-Br in bromine, BrBr 192.5; formed C-Br in COCCC(=O)C(O)Br 226.2, H-Br in hydrogen bromide, Br 364.7; ΔH 531.2 - 590.9 = -59.7 kJ/mol

COC(=O)C(N)C(=O)NCSC + chlorine, ClCl → hydrogen chloride, Cl + COC(=O)C(N)C(=O)NCSCCl; broken H-C in COC(=O)C(N)C(=O)NCSC 400.7, Cl-Cl in chlorine, ClCl 242.0; formed H-Cl in hydrogen chloride, Cl 431.1, C-Cl in COC(=O)C(N)C(=O)NCSCCl 325.5; ΔH 642.7 - 756.6 = -113.9 kJ/mol